Conformers, computed (isolated molecules, atoms numbered as in the SMILES, hydrogens last, ±0.004 eV)

CP(C)CN(CO)C1COC1

conformer	shape	ΔE (eV)
1	C1-P2-C4-N5 170°; P2-C4-N5-C6 -64°; C4-N5-C6-O7 77°; N5-C6-O7-H22 -63°; C4-N5-C8-C9 64°	0.000
2	C1-P2-C4-N5 70°; P2-C4-N5-C6 50°; C4-N5-C6-O7 55°; N5-C6-O7-H22 -86°; C4-N5-C8-C9 167°	0.005
3	C1-P2-C4-N5 178°; P2-C4-N5-C6 80°; C4-N5-C6-O7 70°; N5-C6-O7-H22 -170°; C4-N5-C8-C9 59°	0.045
4	C1-P2-C4-N5 72°; P2-C4-N5-C6 -161°; C4-N5-C6-O7 71°; N5-C6-O7-H22 53°; C4-N5-C8-C9 -177°	0.056
5	C1-P2-C4-N5 75°; P2-C4-N5-C6 -162°; C4-N5-C6-O7 -60°; N5-C6-O7-H22 -78°; C4-N5-C8-C9 -80°	0.059

CP(C)CN(c1ccc(CN)cn1)c1nnn[nH]1

conformer	shape	ΔE (eV)
1	C1-P2-C4-N5 69°; P2-C4-N5-C6 78°; C4-N5-C6-C7 -3°; C8-C9-C10-N11 -48°; C9-C10-N11-H31 175°; hydrogen bond N18-H···N13 2.02 Å	0.000
2	C1-P2-C4-N5 -175°; P2-C4-N5-C6 -78°; C4-N5-C6-C7 4°; C8-C9-C10-N11 -51°; C9-C10-N11-H31 176°; hydrogen bond N18-H···N13 2.02 Å	0.001
3	C1-P2-C4-N5 -169°; P2-C4-N5-C6 -78°; C4-N5-C6-C7 4°; C8-C9-C10-N11 -146°; C9-C10-N11-H31 68°; hydrogen bond N18-H···N13 2.02 Å	0.026
4	C1-P2-C4-N5 -71°; P2-C4-N5-C6 -78°; C4-N5-C6-C7 3°; C8-C9-C10-N11 -82°; C9-C10-N11-H31 -57°; hydrogen bond N18-H···N13 2.03 Å	0.035
5	C1-P2-C4-N5 -71°; P2-C4-N5-C6 -78°; C4-N5-C6-C7 4°; C8-C9-C10-N11 71°; C9-C10-N11-H31 -62°; hydrogen bond N18-H···N13 2.02 Å	0.035